Conformers, computed (gas phase, atoms numbered as in the SMILES, hydrogens last, from a machine-learned potential, ±0.1 kcal/mol):

C#CC[C@H](C=O)CC(=O)O

conformer: shape | relative energy (kcal/mol)
1: C2-C3-C4-C5 64°; C3-C4-C5-O6 -139°; C3-C4-C7-C8 -70°; C4-C7-C8-O9 -7°; C7-C8-O10-H18 179° | 0.00
2: C2-C3-C4-C5 -173°; C3-C4-C5-O6 -154°; C3-C4-C7-C8 65°; C4-C7-C8-O9 -2°; C7-C8-O10-H18 -180° | 0.59
3: C2-C3-C4-C5 -176°; C3-C4-C5-O6 -1°; C3-C4-C7-C8 -167°; C4-C7-C8-O9 7°; C7-C8-O10-H18 -179° | 0.70
4: C2-C3-C4-C5 -60°; C3-C4-C5-O6 -130°; C3-C4-C7-C8 -72°; C4-C7-C8-O9 -7°; C7-C8-O10-H18 179° | 0.86
5: C2-C3-C4-C5 -60°; C3-C4-C5-O6 -111°; C3-C4-C7-C8 -171°; C4-C7-C8-O9 14°; C7-C8-O10-H18 -179° | 0.92

C#CC[C@H](C=O)CC1CCC1

1: C2-C3-C4-C5 -156°; C3-C4-C5-O6 -2°; C3-C4-C7-C8 -67°; C4-C7-C8-C9 -169° | 0.00
2: C2-C3-C4-C5 -168°; C3-C4-C5-O6 -118°; C3-C4-C7-C8 -165°; C4-C7-C8-C9 171° | 0.11
3: C2-C3-C4-C5 -171°; C3-C4-C5-O6 -10°; C3-C4-C7-C8 -169°; C4-C7-C8-C9 -78° | 0.28
4: C2-C3-C4-C5 -60°; C3-C4-C5-O6 138°; C3-C4-C7-C8 -171°; C4-C7-C8-C9 170° | 0.30
5: C2-C3-C4-C5 -173°; C3-C4-C5-O6 1°; C3-C4-C7-C8 59°; C4-C7-C8-C9 -89° | 0.56

C#CC[C@H](C=O)CCF

1: C2-C3-C4-C5 69°; C3-C4-C5-O6 -133°; C3-C4-C7-C8 -54°; C4-C7-C8-F9 -54° | 0.00
2: C2-C3-C4-C5 -171°; C3-C4-C5-O6 -116°; C3-C4-C7-C8 -170°; C4-C7-C8-F9 61° | 0.20
3: C2-C3-C4-C5 62°; C3-C4-C5-O6 -143°; C3-C4-C7-C8 -82°; C4-C7-C8-F9 61° | 0.68
4: C2-C3-C4-C5 179°; C3-C4-C5-O6 -2°; C3-C4-C7-C8 55°; C4-C7-C8-F9 173° | 1.05
5: C2-C3-C4-C5 -60°; C3-C4-C5-O6 -123°; C3-C4-C7-C8 -67°; C4-C7-C8-F9 -58° | 1.14